Electron affinities of radicals (calculated, gas phase, 298.15 K, ±0.6 kcal/mol):

radical: anion, electron affinity (kcal/mol)
- C#Cc1ccc2cccc(S([CH2])(=O)=O)c2c1: C#Cc1ccc2cccc(S([CH2-])(=O)=O)c2c1, 58.8
- C#Cc1ccc2cccc([S])c2c1: C#Cc1ccc2cccc([S-])c2c1, 60.3
- [C]#Cc1ccc2cccc(OC)c2c1: [C-]#Cc1ccc2cccc(OC)c2c1, 72.6
- [C]#Cc1cccc2ccc(-c3ccccc3)cc12: [C-]#Cc1cccc2ccc(-c3ccccc3)cc12, 76.2
- [C]#Cc1ccc2cccc(S)c2c1: [C-]#Cc1ccc2cccc(S)c2c1, 77.8
- [C]#Cc1ccc2cccc(S(C)(=O)=O)c2c1: [C-]#Cc1ccc2cccc(S(C)(=O)=O)c2c1, 82.6